# Computed reaction enthalpies from bond strengths (gas phase, 298.15 K, bond dissociation enthalpies in kJ/mol, ±3 kJ/mol)

CC(=O)Oc1cccc(OCC(C)C)c1 + CCl → C + CC(=O)Oc1cccc(OCC(C)C)c1Cl; broken H-C in CC(=O)Oc1cccc(OCC(C)C)c1 471, C-Cl in CCl 350; formed H-C in C 438, C-Cl in CC(=O)Oc1cccc(OCC(C)C)c1Cl 394; ΔH 821 - 832 = -11 kJ/mol

CC(=O)Oc1cccc(OCC2CC2)c1 + CCl → COc1cccc(OCC2CC2)c1 + CC(=O)Cl; broken O-C in CC(=O)Oc1cccc(OCC2CC2)c1 311, C-Cl in CCl 350; formed O-C in COc1cccc(OCC2CC2)c1 266, C-Cl in CC(=O)Cl 352; ΔH 661 - 618 = 43 kJ/mol

CC(=O)Oc1cccc(OCC=O)c1 + N → CC(N)=O + O=CCOc1cccc(O)c1; broken C-O in CC(=O)Oc1cccc(OCC=O)c1 316, N-H in N 449; formed C-N in CC(N)=O 410, O-H in O=CCOc1cccc(O)c1 365; ΔH 765 - 775 = -10 kJ/mol

CC(=O)Oc1cccc(OCF)c1 + [H][H] → CC(=O)Oc1ccccc1 + OCF; broken C-O in CC(=O)Oc1cccc(OCF)c1 414, H-H in [H][H] 435; formed C-H in CC(=O)Oc1ccccc1 472, O-H in OCF 436; ΔH 849 - 908 = -59 kJ/mol